A relaxed molecule, calculated positions (Å). Atoms in the order of the SMILES, hydrogens last

{"atoms": ["C", "N", "C", "C", "C", "C", "C", "C", "C", "C", "C", "C", "C", "H", "H", "H", "H", "H", "H", "H", "H", "H", "H", "H", "H", "H", "H", "H"],
 "positions": [[-0.978, -0.141, 0.492], [-0.189, -1.05, 0.083], [0.871, -1.46, 0.981], [2.217, -1.094, 0.395], [3.482, -1.354, 1.24], [4.06, -0.032, 0.689], [2.617, 0.397, 0.343], [-2.076, 0.386, -0.331], [-2.305, -0.09, -1.625], [-3.351, 0.421, -2.376], [-4.18, 1.411, -1.846], [-3.956, 1.888, -0.561], [-2.906, 1.375, 0.193], [-0.878, 0.295, 1.494], [0.811, -2.544, 1.103], [0.769, -0.998, 1.974], [2.319, -1.543, -0.594], [3.257, -1.269, 2.305], [4.036, -2.274, 1.065], [4.643, -0.206, -0.213], [4.632, 0.597, 1.368], [2.444, 0.946, -0.579], [2.161, 0.941, 1.174], [-1.653, -0.857, -2.018], [-3.527, 0.052, -3.377], [-4.996, 1.805, -2.435], [-4.597, 2.654, -0.146], [-2.728, 1.743, 1.196]]}

Bonds of each atom but hydrogen, with their lengths:
C1: N2 1.271, C8 1.470, H14 1.097
N2: C1 1.271, C3 1.448
C3: N2 1.448, C4 1.513, H15 1.092, H16 1.100
C4: C3 1.513, C5 1.543, C7 1.545, H17 1.091
C5: C4 1.543, C6 1.544, H18 1.092, H19 1.088
C6: C5 1.544, C7 1.545, H20 1.088, H21 1.088
C7: C4 1.545, C6 1.545, H22 1.087, H23 1.093
C8: C1 1.470, C9 1.398, C13 1.393
C9: C8 1.398, C10 1.385, H24 1.081
C10: C9 1.385, C11 1.396, H25 1.081
C11: C10 1.396, C12 1.389, H26 1.081
C12: C11 1.389, C13 1.391, H27 1.082
C13: C8 1.393, C12 1.391, H28 1.083

Double bond: C1=N2
Aromatic bonds: C8:C9, C8:C13, C9:C10, C10:C11, C11:C12, C12:C13

SMILES: C(=N\CC1CCC1)/c1ccccc1